**Reaction enthalpies from bond strengths, calculated (isolated molecules, 298.15 K, bond dissociation enthalpies in kcal/mol, ±0.4 kcal/mol)**

SC#CCS + F -> FCS + C#CS; broken C-C in SC#CCS 108.0, F-H in F 136.3; formed C-F in FCS 105.6, C-H in C#CS 124.5; ΔH 244.3 - 230.1 = 14.2 kcal/mol

NCC(=O)C=CC(O)CCl + S -> OC(C=CS)CCl + NCC=O; broken C-C in NCC(=O)C=CC(O)CCl 96.7, S-H in S 90.9; formed C-S in OC(C=CS)CCl 87.2, C-H in NCC=O 88.9; ΔH 187.6 - 176.1 = 11.5 kcal/mol

CC(C#N)CN + Br -> CC(C#N)CBr + N; broken C-N in CC(C#N)CN 87.9, Br-H in Br 87.2; formed C-Br in CC(C#N)CBr 70.8, N-H in N 107.2; ΔH 175.1 - 178.0 = -2.9 kcal/mol